# Deprotonation enthalpies (computed, isolated molecules, 298.15 K, from a machine-learned potential, ±0.5 kcal/mol)

## C=CS(=O)(=O)CCN

ion formed	atom	deprotonation enthalpy (kcal/mol)
C=CS(=O)(=O)[CH-]CN	C	360.1
C=CS(=O)(=O)CC[NH-]	N	380.1

## NC(O)C(=O)OCO

ion formed	atom	deprotonation enthalpy (kcal/mol)
NC([O-])C(=O)OCO	O	359.3
N[C-](O)C(=O)OCO	C	363.7
[NH-]C(O)C(=O)OCO	N	371.1

## NC(=O)CC(O)=CBr

ion formed	atom	deprotonation enthalpy (kcal/mol)
NC(=O)CC([O-])=CBr	O	333.4
[NH-]C(=O)CC(O)=CBr	N	339.7
NC(=O)[CH-]C(O)=CBr	C	344.3